# Computed bond dissociation enthalpy by substituent (gas phase, 298.15 K, from a machine-learned potential, ±0.5 kcal/mol)

substituent	molecule	product	bond dissociation enthalpy (kcal/mol)
4-(trifluoromethyl)phenyl	O=C(O)COC(=S)Cc1ccc(C(F)(F)F)cc1	O=C(O)[CH]OC(=S)Cc1ccc(C(F)(F)F)cc1 + [H]	92.5
H	CC(=S)OCC(=O)O	CC(=S)O[CH]C(=O)O + [H]	92.9
mercapto	O=C(O)COC(=S)CS	O=C(O)[CH]OC(=S)CS + [H]	93.1
ethyl	CCCC(=S)OCC(=O)O	CCCC(=S)O[CH]C(=O)O + [H]	93.3
dimethylphosphino	CP(C)CC(=S)OCC(=O)O	CP(C)CC(=S)O[CH]C(=O)O + [H]	93.3
tert-butyl	CC(C)(C)CC(=S)OCC(=O)O	CC(C)(C)CC(=S)O[CH]C(=O)O + [H]	93.3
methoxymethyl	COCCC(=S)OCC(=O)O	COCCC(=S)O[CH]C(=O)O + [H]	95.1

substituent	molecule	product	bond dissociation enthalpy (kcal/mol)
H	C=Cc1ccncn1	C=Cc1[c]cncn1 + [H]	113.9
methoxymethyl	C=Cc1ccnc(COC)n1	C=Cc1[c]cnc(COC)n1 + [H]	114.2
isopropyl	C=Cc1ccnc(C(C)C)n1	C=Cc1[c]cnc(C(C)C)n1 + [H]	114.3
acetyl	C=Cc1ccnc(C(C)=O)n1	C=Cc1[c]cnc(C(C)=O)n1 + [H]	114.3
aminomethyl	C=Cc1ccnc(CN)n1	C=Cc1[c]cnc(CN)n1 + [H]	114.5
ethynyl	C#Cc1nccc(C=C)n1	C#Cc1nc[c]c(C=C)n1 + [H]	114.5
4-methoxyphenyl	C=Cc1ccnc(-c2ccc(OC)cc2)n1	C=Cc1[c]cnc(-c2ccc(OC)cc2)n1 + [H]	114.6
hydroxymethyl	C=Cc1ccnc(CO)n1	C=Cc1[c]cnc(CO)n1 + [H]	114.9
methylthio	C=Cc1ccnc(SC)n1	C=Cc1[c]cnc(SC)n1 + [H]	115.0
chloro	C=Cc1ccnc(Cl)n1	C=Cc1[c]cnc(Cl)n1 + [H]	115.2
acetoxy	C=Cc1ccnc(OC(C)=O)n1	C=Cc1[c]cnc(OC(C)=O)n1 + [H]	115.3
nitro	C=Cc1ccnc([N+](=O)[O-])n1	C=Cc1[c]cnc([N+](=O)[O-])n1 + [H]	115.5
amino	C=Cc1ccnc(N)n1	C=Cc1[c]cnc(N)n1 + [H]	115.5
phenoxy	C=Cc1ccnc(Oc2ccccc2)n1	C=Cc1[c]cnc(Oc2ccccc2)n1 + [H]	115.7
hydroxy	C=Cc1ccnc(O)n1	C=Cc1[c]cnc(O)n1 + [H]	115.8
fluoro	C=Cc1ccnc(F)n1	C=Cc1[c]cnc(F)n1 + [H]	115.9
trifluoromethoxy	C=Cc1ccnc(OC(F)(F)F)n1	C=Cc1[c]cnc(OC(F)(F)F)n1 + [H]	116.0

substituent	molecule	product	bond dissociation enthalpy (kcal/mol)
vinyl	C=CC1CCN(C(C)(C)C)C(=O)C1	C=C[C]1CCN(C(C)(C)C)C(=O)C1 + [H]	82.7
phenyl	CC(C)(C)N1CCC(c2ccccc2)CC1=O	CC(C)(C)N1CC[C](c2ccccc2)CC1=O + [H]	85.9
ethynyl	C#CC1CCN(C(C)(C)C)C(=O)C1	C#C[C]1CCN(C(C)(C)C)C(=O)C1 + [H]	86.4
formyl	CC(C)(C)N1CCC(C=O)CC1=O	CC(C)(C)N1CC[C](C=O)CC1=O + [H]	86.7
acetyl	CC(=O)C1CCN(C(C)(C)C)C(=O)C1	CC(=O)[C]1CCN(C(C)(C)C)C(=O)C1 + [H]	88.5
cyano	CC(C)(C)N1CCC(C#N)CC1=O	CC(C)(C)N1CC[C](C#N)CC1=O + [H]	89.3
carboxy	CC(C)(C)N1CCC(C(=O)O)CC1=O	CC(C)(C)N1CC[C](C(=O)O)CC1=O + [H]	90.6
methoxycarbonyl	COC(=O)C1CCN(C(C)(C)C)C(=O)C1	COC(=O)[C]1CCN(C(C)(C)C)C(=O)C1 + [H]	91.3
dimethylamino	CN(C)C1CCN(C(C)(C)C)C(=O)C1	CN(C)[C]1CCN(C(C)(C)C)C(=O)C1 + [H]	91.6
amino	CC(C)(C)N1CCC(N)CC1=O	CC(C)(C)N1CC[C](N)CC1=O + [H]	91.6
methylthio	CSC1CCN(C(C)(C)C)C(=O)C1	CS[C]1CCN(C(C)(C)C)C(=O)C1 + [H]	92.4
carbamoyl	CC(C)(C)N1CCC(C(N)=O)CC1=O	CC(C)(C)N1CC[C](C(N)=O)CC1=O + [H]	92.5
mercapto	CC(C)(C)N1CCC(S)CC1=O	CC(C)(C)N1CC[C](S)CC1=O + [H]	92.8
nitro	CC(C)(C)N1CCC([N+](=O)[O-])CC1=O	CC(C)(C)N1CC[C]([N+](=O)[O-])CC1=O + [H]	93.2
hydroxy	CC(C)(C)N1CCC(O)CC1=O	CC(C)(C)N1CC[C](O)CC1=O + [H]	95.1
acetamido	CC(=O)NC1CCN(C(C)(C)C)C(=O)C1	CC(=O)N[C]1CCN(C(C)(C)C)C(=O)C1 + [H]	95.3
cyclopropyl	CC(C)(C)N1CCC(C2CC2)CC1=O	CC(C)(C)N1CC[C](C2CC2)CC1=O + [H]	95.4
methoxy	COC1CCN(C(C)(C)C)C(=O)C1	CO[C]1CCN(C(C)(C)C)C(=O)C1 + [H]	95.7
tert-butyl	CC(C)(C)C1CCN(C(C)(C)C)C(=O)C1	CC(C)(C)[C]1CCN(C(C)(C)C)C(=O)C1 + [H]	95.7
benzyl	CC(C)(C)N1CCC(Cc2ccccc2)CC1=O	CC(C)(C)N1CC[C](Cc2ccccc2)CC1=O + [H]	95.8
isopropyl	CC(C)C1CCN(C(C)(C)C)C(=O)C1	CC(C)[C]1CCN(C(C)(C)C)C(=O)C1 + [H]	95.9
methylsulfonyl	CC(C)(C)N1CCC(S(C)(=O)=O)CC1=O	CC(C)(C)N1CC[C](S(C)(=O)=O)CC1=O + [H]	96.4
ethyl	CCC1CCN(C(C)(C)C)C(=O)C1	CC[C]1CCN(C(C)(C)C)C(=O)C1 + [H]	96.5
chloro	CC(C)(C)N1CCC(Cl)CC1=O	CC(C)(C)N1CC[C](Cl)CC1=O + [H]	96.6
methyl	CC1CCN(C(C)(C)C)C(=O)C1	C[C]1CCN(C(C)(C)C)C(=O)C1 + [H]	96.8
hydroxymethyl	CC(C)(C)N1CCC(CO)CC1=O	CC(C)(C)N1CC[C](CO)CC1=O + [H]	97.0
aminomethyl	CC(C)(C)N1CCC(CN)CC1=O	CC(C)(C)N1CC[C](CN)CC1=O + [H]	97.2
bromo	CC(C)(C)N1CCC(Br)CC1=O	CC(C)(C)N1CC[C](Br)CC1=O + [H]	97.5
H	CC(C)(C)N1CCCCC1=O	CC(C)(C)N1CC[CH]CC1=O + [H]	97.8
trifluoromethyl	CC(C)(C)N1CCC(C(F)(F)F)CC1=O	CC(C)(C)N1CC[C](C(F)(F)F)CC1=O + [H]	98.6
acetoxy	CC(=O)OC1CCN(C(C)(C)C)C(=O)C1	CC(=O)O[C]1CCN(C(C)(C)C)C(=O)C1 + [H]	99.2
fluoro	CC(C)(C)N1CCC(F)CC1=O	CC(C)(C)N1CC[C](F)CC1=O + [H]	99.4